Proton affinities (computed, isolated molecules, 298.15 K, ±0.5 kcal/mol)

**FC(F)NC(=S)NOC(F)(F)F**

| ion formed | atom | proton affinity (kcal/mol) |
| --- | --- | --- |
| FC(F)NC(=[SH+])NOC(F)(F)F | S | 197.5 |

**C=CC=NC(F)F**

| ion formed | atom | proton affinity (kcal/mol) |
| --- | --- | --- |
| C=CC=[NH+]C(F)F | N | 208.5 |

**O=C(Cc1ccncc1)N=CS**

| ion formed | atom | proton affinity (kcal/mol) |
| --- | --- | --- |
| O=C(Cc1cc[nH+]cc1)N=CS | N | 227.5 |
| O=C(Cc1ccncc1)[NH+]=CS | N | 214.8 |
| [OH+]=C(Cc1ccncc1)N=CS | O | 205.0 |
| O=C(Cc1ccncc1)N=C[SH2+] | S | 177.3 |

**COc1cc(C2CC2)no1**

| ion formed | atom | proton affinity (kcal/mol) |
| --- | --- | --- |
| COc1cc(C2CC2)[nH+]o1 | N | 218.7 |
| C[OH+]c1cc(C2CC2)no1 | O | 172.1 |

**CN(C)c1ccnc(C#N)c1**

| ion formed | atom | proton affinity (kcal/mol) |
| --- | --- | --- |
| CN(C)c1cc[nH+]c(C#N)c1 | N | 227.7 |
| C[NH+](C)c1ccnc(C#N)c1 | N | 205.6 |
| CN(C)c1ccnc(C#[NH+])c1 | N | 198.9 |